**Electron affinities of radicals, computed (gas phase, 298.15 K, machine-learned potential, ±0.5 kcal/mol)**

radical: anion, electron affinity (kcal/mol)
- [C]#Cc1cc2cccc(Br)c2[nH]1: [C-]#Cc1cc2cccc(Br)c2[nH]1, 76.9
- C#CC1=Cc2cccc(Br)c2[N]1: C#Cc1cc2cccc(Br)c2[n-]1, 69.9